**Calculated reaction enthalpies from bond strengths (isolated molecules, 298.15 K, bond dissociation enthalpies in kJ/mol, machine-learned potential, ±2 kJ/mol)**

CC(=O)OCC(CCC#N)C(C)=O + [H][H] → CC(=O)CCOC(C)=O + CCC#N
Broken: C-C in CC(=O)OCC(CCC#N)C(C)=O 355, H-H in [H][H] 435
Formed: C-H in CC(=O)CCOC(C)=O 392, C-H in CCC#N 430
ΔH = 790 - 822 = -32 kJ/mol

CC(=O)OCC(CCC(=O)O)N(C)C + O → CC(=O)OCC(CO)N(C)C + CC(=O)O
Broken: C-C in CC(=O)OCC(CCC(=O)O)N(C)C 364, O-H in O 496
Formed: C-O in CC(=O)OCC(CO)N(C)C 402, C-H in CC(=O)O 413
ΔH = 860 - 815 = 45 kJ/mol